Enthalpies of isomers, calculated (isolated molecules, 298.15 K):

**C9H10FNO (±0.9 kJ/mol)**

isomer               enthalpy above the lowest of these (kJ/mol)
O/N=C(\CCF)c1ccccc1  0
O/N=C(/CCF)c1ccccc1  10

**C10H14O2 (±2 kJ/mol)**

isomer                   enthalpy above the lowest of these (kJ/mol)
CO[C@@H](O)Cc1ccc(C)cc1  0
C=C(C#CC)CO/C=C\CCO      295

**C8H9N9O3 (±1.3 kJ/mol)**

isomer                                enthalpy above the lowest of these (kJ/mol)
Nc1cc(/C=N\O)cc(N(N)C(=O)Nc2nnon2)n1  8
Nc1cc(/C=N/O)cc(N(N)C(=O)Nc2nnon2)n1  0

**C13H11Cl (±3 kJ/mol)**

isomer                                   enthalpy above the lowest of these (kJ/mol)
ClCc1ccc(-c2ccccc2)cc1                   10
Clc1ccc(Cc2ccccc2)cc1                    19
Clc1ccc([C@H]2[C@@H]3C=CC=C[C@@H]32)cc1  162
Clc1cccc(Cc2ccccc2)c1                    18
Cc1ccc(-c2cccc(Cl)c2)cc1                 0

**C15H16F4N2OS (±4 kJ/mol)**

isomer                                      enthalpy above the lowest of these (kJ/mol)
CNC[C@@H](C)c1cc(COc2cscn2)c(C(F)(F)F)cc1F  15
CN(COC(F)(F)F)c1cc(CSc2ccccc2)[nH]c1CF      0

**C10H14 (±0.8 kJ/mol)**

isomer                 enthalpy above the lowest of these (kJ/mol)
C=C(C)/C=C\C(=C)C1CC1  31
C=C(C)/C=C/C(=C)C1CC1  0